## Geometry and vibrations (calculated, gas phase, Å, at the energy minimum)

### C#Cc1cccc(N(C)c2ccccc2)c1, C15H13N

Vibrational wavenumbers, cm⁻¹: 28, 46, 82, 109, 128, 137, 220, 238, 265, 305, 335, 368, 399, 417, 455, 470, 496, 533, 571, 605, 618, 626, 641, 659, 702, 706, 715, 780, 799, 806, 852, 880, 908, 927, 952, 987, 991, 1002, 1009, 1018, 1046, 1092, 1102, 1118, 1146, 1158, 1171, 1188, 1194, 1206, 1290, 1300, 1329, 1346, 1351, 1376, 1457, 1469, 1487, 1501, 1520, 1525, 1538, 1622, 1631, 1641, 1652, 2164, 2990, 3094, 3150, 3179, 3184, 3186, 3194, 3199, 3203, 3210, 3214, 3221, 3461
Zero-point energy: 615.4 kJ/mol
Entropy at 298.15 K (vibrations below 60 cm^-1 counted as 60): 485.2 J/(mol K)
Rotational constants (GHz): 1.386, 0.279, 0.254

29
C#Cc1cccc(N(C)c2ccccc2)c1 C15H13N
C -5.1601 -0.3020 2.0182
C -4.0949 -0.6142 1.5427
C -2.8299 -0.9744 0.9771
C -2.3927 -2.2962 1.0108
C -1.1568 -2.6115 0.4526
C -0.3674 -1.6359 -0.1298
C -0.7935 -0.2975 -0.1613
N -0.0061 0.6662 -0.7980
C -0.5640 1.9967 -0.9655
C 1.4061 0.6145 -0.6462
C 1.9995 0.2418 0.5604
C 3.3842 0.2230 0.6816
C 4.1903 0.5921 -0.3896
C 3.6003 0.9738 -1.5901
C 2.2174 0.9772 -1.7216
C -2.0315 0.0207 0.3980
H -6.0965 -0.0278 2.4360
H -3.0121 -3.0568 1.4614
H -0.8106 -3.6355 0.4618
H 0.5825 -1.8992 -0.5727
H -0.6847 2.5222 -0.0112
H 0.1044 2.5787 -1.5926
H -1.5330 1.9324 -1.4569
H 1.3746 -0.0382 1.3972
H 3.8320 -0.0696 1.6210
H 5.2660 0.5806 -0.2910
H 4.2169 1.2548 -2.4321
H 1.7565 1.2486 -2.6619
H -2.3970 1.0357 0.4018

### NC[C@@H]1C[N@]1CO, C4H10N2O

Vibrational wavenumbers, cm⁻¹: 125, 189, 199, 270, 292, 376, 394, 518, 573, 739, 777, 803, 885, 944, 1016, 1025, 1039, 1076, 1089, 1120, 1129, 1142, 1180, 1233, 1283, 1309, 1328, 1389, 1416, 1456, 1504, 1511, 1516, 1545, 1655, 2940, 3010, 3098, 3101, 3102, 3129, 3207, 3498, 3584, 3596
Zero-point energy: 396.7 kJ/mol
Entropy at 298.15 K (vibrations below 60 cm^-1 counted as 60): 345.8 J/(mol K)
Rotational constants (GHz): 3.081, 2.864, 1.683

17
NC[C@@H]1C[N@]1CO C4H10N2O
N 0.5697 1.1968 1.4540
C -0.5520 1.0613 0.5141
C -0.0462 0.6420 -0.8391
C -0.8072 -0.3212 -1.6702
N 0.4847 -0.6984 -1.1050
C 0.4277 -1.6657 -0.0131
O 1.4759 -1.4858 0.8845
H 1.2280 1.8851 1.1105
H 0.2420 1.5294 2.3512
H -1.1201 1.9886 0.3890
H -1.2385 0.3195 0.9177
H 0.5204 1.4110 -1.3531
H -0.8424 -0.2185 -2.7446
H -1.6929 -0.7544 -1.2161
H 0.5408 -2.6530 -0.4564
H -0.5449 -1.6319 0.5006
H 1.3550 -0.6047 1.2758

### O=S(=O)(N[C@@H]1N[C@@H]2C[C@H](C(F)F)[C@@H]3CCCC[C@@]123)c1csnn1, C13H18F2N4O2S2

Vibrational wavenumbers, cm⁻¹: 16, 29, 53, 66, 70, 76, 122, 134, 144, 166, 182, 191, 208, 271, 285, 313, 320, 327, 337, 363, 380, 403, 412, 447, 470, 481, 514, 537, 545, 563, 565, 577, 588, 621, 638, 680, 693, 747, 756, 785, 823, 838, 841, 852, 864, 892, 923, 931, 940, 948, 972, 976, 983, 992, 1036, 1048, 1054, 1079, 1082, 1086, 1099, 1107, 1118, 1122, 1133, 1159, 1178, 1192, 1205, 1210, 1242, 1257, 1268, 1279, 1284, 1295, 1307, 1317, 1325, 1332, 1346, 1355, 1366, 1372, 1374, 1384, 1388, 1395, 1407, 1421, 1448, 1460, 1479, 1484, 1491, 1495, 1496, 1503, 1510, 2962, 3015, 3020, 3032, 3050, 3058, 3068, 3070, 3077, 3080, 3081, 3086, 3107, 3127, 3138, 3268, 3550, 3560
Zero-point energy: 850.5 kJ/mol
Entropy at 298.15 K (vibrations below 60 cm^-1 counted as 60): 610.4 J/(mol K)
Rotational constants (GHz): 0.345, 0.171, 0.149

41
O=S(=O)(N[C@@H]1N[C@@H]2C[C@H](C(F)F)[C@@H]3CCCC[C@@]123)c1csnn1 C13H18F2N4O2S2
O 2.3716 1.9292 1.7397
S 2.4882 0.5316 1.5062
O 3.6776 -0.0653 0.9998
N 1.2811 0.0936 0.5279
C -0.0740 0.5629 0.7535
N -0.9780 -0.3713 1.4318
C -2.0776 -0.0789 0.4755
C -2.5156 -1.3298 -0.2860
C -1.3554 -1.6279 -1.2617
C -0.3378 -2.5431 -0.6179
F 0.8700 -2.4735 -1.2653
F -0.7662 -3.8300 -0.7375
C -0.9316 -0.2041 -1.6656
C 0.2878 0.1259 -2.5160
C 0.1866 1.6033 -2.9138
C -0.0294 2.5258 -1.7111
C -1.2572 2.1237 -0.8849
C -1.0730 0.6895 -0.4299
C 2.1848 -0.2648 3.0525
C 3.0373 -1.1370 3.6707
S 2.3101 -1.6011 5.1156
N 0.9423 -0.6563 4.8437
N 1.0281 -0.0185 3.7311
H 1.4156 -0.8206 0.1166
H 0.0320 1.5253 1.2557
H -1.1482 -0.1564 2.4048
H -2.9020 0.4991 0.8927
H -3.4204 -1.1220 -0.8594
H -2.7285 -2.1581 0.3898
H -1.7036 -2.1668 -2.1444
H -0.1650 -2.3480 0.4367
H -1.7889 0.1083 -2.2791
H 0.3112 -0.5042 -3.4064
H 1.2172 -0.0465 -1.9786
H 1.0854 1.9065 -3.4515
H -0.6527 1.7237 -3.6061
H -0.1331 3.5565 -2.0515
H 0.8544 2.4945 -1.0677
H -2.1611 2.2035 -1.4961
H -1.3791 2.7942 -0.0317
H 3.9971 -1.4731 3.3179

### C#CC[C@@H]1CCC=C1F, C8H9F

Vibrational wavenumbers, cm⁻¹: 68, 93, 122, 215, 256, 322, 363, 392, 514, 560, 594, 645, 651, 668, 812, 838, 852, 932, 941, 953, 996, 1028, 1079, 1114, 1168, 1212, 1242, 1264, 1270, 1310, 1329, 1353, 1355, 1402, 1483, 1494, 1514, 1725, 2176, 3022, 3035, 3044, 3055, 3088, 3093, 3127, 3228, 3464
Zero-point energy: 385.6 kJ/mol
Entropy at 298.15 K (vibrations below 60 cm^-1 counted as 60): 383.9 J/(mol K)
Rotational constants (GHz): 2.870, 1.121, 0.838

18
C#CC[C@@H]1CCC=C1F C8H9F
C 0.1269 -2.9243 -1.9297
C 0.6311 -1.9456 -1.4390
C 1.2054 -0.7544 -0.8180
C 0.3551 -0.2662 0.3566
C -1.0525 0.2108 -0.0438
C -1.3625 1.4332 0.8479
C 0.0001 1.9094 1.2728
C 0.8972 0.9696 1.0019
F 2.2020 1.0233 1.3014
H -0.3063 -3.7885 -2.3677
H 1.2796 0.0418 -1.5619
H 2.2179 -0.9732 -0.4779
H 0.3031 -1.0705 1.0970
H -1.0212 0.5265 -1.0877
H -1.7977 -0.5761 0.0377
H -1.9289 2.1939 0.3120
H -1.9549 1.1502 1.7212
H 0.2058 2.8403 1.7773

### S[C@@H]1CCC[C@@H]1Cc1ccccc1, C12H16S

Vibrational wavenumbers, cm⁻¹: 29, 59, 66, 112, 148, 178, 190, 233, 290, 338, 360, 412, 459, 508, 577, 614, 629, 636, 665, 713, 764, 791, 824, 833, 861, 883, 903, 926, 938, 973, 976, 988, 1004, 1018, 1034, 1050, 1053, 1087, 1110, 1146, 1154, 1173, 1198, 1201, 1221, 1231, 1236, 1277, 1283, 1306, 1328, 1332, 1334, 1348, 1361, 1366, 1395, 1484, 1490, 1492, 1499, 1521, 1532, 1631, 1653, 2702, 2999, 3035, 3042, 3044, 3063, 3090, 3091, 3093, 3110, 3121, 3162, 3176, 3185, 3194, 3206
Zero-point energy: 656.4 kJ/mol
Entropy at 298.15 K (vibrations below 60 cm^-1 counted as 60): 462.1 J/(mol K)
Rotational constants (GHz): 1.378, 0.424, 0.373

29
S[C@@H]1CCC[C@@H]1Cc1ccccc1 C12H16S
S -0.3209 0.2186 2.6336
C -0.4458 1.0575 1.0192
C -1.4011 2.2494 1.0573
C -2.8001 1.6290 0.8681
C -2.5598 0.2613 0.1858
C -1.0550 0.2046 -0.1023
C -0.4958 -1.2007 -0.2879
C 0.9596 -1.1860 -0.6712
C 1.3401 -0.8523 -1.9725
C 2.6812 -0.7856 -2.3304
C 3.6679 -1.0527 -1.3861
C 3.3016 -1.3907 -0.0887
C 1.9568 -1.4566 0.2650
H -1.6334 0.0731 2.8502
H 0.5834 1.3432 0.8038
H -1.1662 2.8995 0.2118
H -1.3089 2.8358 1.9684
H -3.4381 2.2765 0.2698
H -3.2982 1.4993 1.8283
H -3.1438 0.1384 -0.7251
H -2.8340 -0.5590 0.8519
H -0.8617 0.7668 -1.0239
H -0.6340 -1.7660 0.6346
H -1.0751 -1.7006 -1.0681
H 0.5759 -0.6493 -2.7132
H 2.9565 -0.5303 -3.3440
H 4.7118 -1.0016 -1.6614
H 4.0620 -1.6046 0.6496
H 1.6751 -1.7167 1.2770